# Conformers, computed (gas phase, atoms numbered as in the SMILES, hydrogens last, ±0.004 eV)

## CCOCCON[C@@H]1CCCCS1

conformer: shape | relative energy (eV)
- 1: C1-C2-O3-C4 69°; C2-O3-C4-C5 164°; O3-C4-C5-O6 -74°; C4-C5-O6-N7 176°; C5-O6-N7-C8 127°; N7 on C8 axial | 0.000
- 2: C1-C2-O3-C4 -178°; C2-O3-C4-C5 86°; O3-C4-C5-O6 -180°; C4-C5-O6-N7 -180°; C5-O6-N7-C8 126°; N7 on C8 axial | 0.003
- 3: C1-C2-O3-C4 -76°; C2-O3-C4-C5 -179°; O3-C4-C5-O6 -74°; C4-C5-O6-N7 175°; C5-O6-N7-C8 129°; N7 on C8 axial | 0.004
- 4: C1-C2-O3-C4 177°; C2-O3-C4-C5 -88°; O3-C4-C5-O6 176°; C4-C5-O6-N7 -78°; C5-O6-N7-C8 148°; N7 on C8 axial | 0.014
- 5: C1-C2-O3-C4 -180°; C2-O3-C4-C5 -176°; O3-C4-C5-O6 77°; C4-C5-O6-N7 -68°; C5-O6-N7-C8 -101°; N7 on C8 axial; hydrogen bond N7-H···O3 2.01 Å | 0.028

## CCc1cnc(CC)cn1

- 1: C1-C2-C3-C4 110°; N5-C6-C7-C8 68° | 0.000
- 2: C1-C2-C3-C4 106°; N5-C6-C7-C8 -73° | 0.001

## CC(=O)Oc1cocc1N

- 1: C1-C2-O4-C5 -180°; C2-O4-C5-C6 -1°; C8-C9-N10-H16 -29° | 0.000
- 2: C1-C2-O4-C5 -5°; C2-O4-C5-C6 106°; C8-C9-N10-H16 143° | 0.162